Enthalpies of homolysis of O=[N+]([O-])C1C=C1 (computed, isolated molecules, 298.15 K, from a machine-learned potential, ±0.018 eV)

| bond | radicals formed | enthalpy of homolysis (eV) |
| --- | --- | --- |
| C-H | O=[N+]([O-])C1[C]=C1 + [H] (hydrogen atom) | 4.917 |
| C-H | O=[N+]([O-])[C]1C=C1 + [H] (hydrogen atom) | 4.574 |
| C-N | O=[N+][O-] + [CH]1C=C1 | 2.917 |